A distorted molecule, computed positions (nm) and forces (kJ/mol/nm, ±9). Atoms in the order of the SMILES, hydrogens last

# C=C[C@H](F)O/C=C\OC(F)(F)F

Energy above the relaxed shape: 64.6 kJ/mol

atom x y z Fx Fy Fz
C1 0.0840 0.1097 0.3597 -3492 3522 -9508
C2 -0.0058 0.0515 0.2694 1828 390 2638
C3 -0.0493 0.1084 0.1392 230 224 151
F4 -0.1845 0.1381 0.1439 45 -25 38
O5 -0.0287 0.0132 0.0401 11 -5 79
C6 -0.0522 0.0579 -0.0865 -7 18 -29
C7 -0.0227 -0.0158 -0.1928 5 -13 55
O8 0.0358 -0.1401 -0.1764 1 -5 -25
C9 0.0429 -0.2153 -0.2878 -19 -19 15
F10 0.1140 -0.1562 -0.3842 7 11 -3
F11 0.1010 -0.3292 -0.2564 -8 15 -2
F12 -0.0775 -0.2411 -0.3391 15 3 9
H13 0.1225 0.2102 0.3200 -237 -1474 1137
H14 0.1109 0.0730 0.4431 1771 -2553 5619
H15 -0.0489 -0.0441 0.2955 -150 -96 -147
H16 0.0018 0.2019 0.1151 -3 5 -11
H17 -0.0980 0.1550 -0.0985 5 -10 6
H18 -0.0418 0.0180 -0.2931 -1 8 -22